Enthalpies of isomers of C11H18FN5O, calculated (isolated molecules, 298.15 K, from a machine-learned potential, ±1.2 kJ/mol)

isomer	relative enthalpy (kJ/mol)
CC(C)(C)NNc1nnc2c(n1)[C@@H](O)CC[C@H]2F	10
CC(C)(C)NNc1nnc2c(n1)[C@@H](O)CC[C@@H]2F	0